Computed bonds broken and formed (gas phase, 298.15 K, bond dissociation enthalpies in kcal/mol, from a machine-learned potential, ±0.5 kcal/mol):

C1CC1COCC1CC1 + F -> FC1CC1 + COCC1CC1
Broken: C-C in C1CC1COCC1CC1 95.4, F-H in F 136.3
Formed: C-F in FC1CC1 119.8, C-H in COCC1CC1 96.0
ΔH = 231.7 - 215.8 = 15.9 kcal/mol

C=C(C)COCCC + O -> C=C(C)COO + CCC
Broken: O-C in C=C(C)COCCC 86.5, O-H in O 118.6
Formed: O-O in C=C(C)COO 44.3, C-H in CCC 101.4
ΔH = 205.1 - 145.7 = 59.4 kcal/mol